# Calculated conformers of CO[C@H]1CCS[C@@H]1C(C)(C)C (isolated molecules, atoms numbered as in the SMILES, hydrogens last, ±0.1 kcal/mol)

conformer	shape	energy above the lowest (kcal/mol)
1	C1-O2-C3-C4 163°; S6-C7-C8-C9 -68°	0.00
2	C1-O2-C3-C4 78°; S6-C7-C8-C9 -68°	0.40
3	C1-O2-C3-C4 72°; S6-C7-C8-C9 62°	0.92
4	C1-O2-C3-C4 -58°; S6-C7-C8-C9 54°	2.92
5	C1-O2-C3-C4 -53°; S6-C7-C8-C9 174°	3.00